Computed conformers (isolated molecules, atoms numbered as in the SMILES, hydrogens last, ±0.004 eV)

CC(=O)COC(=O)CCc1ccccc1

conformer	shape	relative energy (eV)
1	C1-C2-C4-O5 173°; C2-C4-O5-C6 -72°; C4-O5-C6-O7 -6°; O5-C6-C8-C9 148°; C6-C8-C9-C10 -69°	0.000
2	C1-C2-C4-O5 -3°; C2-C4-O5-C6 82°; C4-O5-C6-O7 -4°; O5-C6-C8-C9 36°; C6-C8-C9-C10 56°	0.016
3	C1-C2-C4-O5 173°; C2-C4-O5-C6 -71°; C4-O5-C6-O7 -7°; O5-C6-C8-C9 -176°; C6-C8-C9-C10 -179°	0.022
4	C1-C2-C4-O5 -167°; C2-C4-O5-C6 73°; C4-O5-C6-O7 3°; O5-C6-C8-C9 85°; C6-C8-C9-C10 72°	0.028
5	C1-C2-C4-O5 -173°; C2-C4-O5-C6 72°; C4-O5-C6-O7 8°; O5-C6-C8-C9 86°; C6-C8-C9-C10 180°	0.028

CSc1nnccc1NN

conformer	shape	relative energy (eV)
1	C1-S2-C3-N4 -8°; C7-C8-N9-N10 16°; C8-N9-N10-H17 39°	0.000
2	C1-S2-C3-N4 9°; C7-C8-N9-N10 -15°; C8-N9-N10-H17 -97°	0.003
3	C1-S2-C3-N4 6°; C7-C8-N9-N10 134°; C8-N9-N10-H17 91°	0.156

CCOc1cc(Br)sn1

conformer	shape	relative energy (eV)
1	C1-C2-O3-C4 180°; C2-O3-C4-C5 180°	0.000
2	C1-C2-O3-C4 80°; C2-O3-C4-C5 -178°	0.020
3	C1-C2-O3-C4 -180°; C2-O3-C4-C5 -1°	0.175
4	C1-C2-O3-C4 77°; C2-O3-C4-C5 7°	0.213

CC(=O)Nc1ccnc(C(C)C)c1

conformer	shape	relative energy (eV)
1	C1-C2-N4-C5 -177°; C2-N4-C5-C6 -1°; N8-C9-C10-C11 61°	0.000
2	C1-C2-N4-C5 -178°; C2-N4-C5-C6 179°; N8-C9-C10-C11 -61°	0.001
3	C1-C2-N4-C5 178°; C2-N4-C5-C6 -179°; N8-C9-C10-C11 118°	0.028
4	C1-C2-N4-C5 180°; C2-N4-C5-C6 1°; N8-C9-C10-C11 -118°	0.042
5	C1-C2-N4-C5 0°; C2-N4-C5-C6 1°; N8-C9-C10-C11 -61°	0.140

CC(=O)c1c[nH]c2cc(CO)ccc12

conformer	shape	relative energy (eV)
1	C1-C2-C4-C5 0°; C8-C9-C10-O11 71°; C9-C10-O11-H23 51°	0.000
2	C1-C2-C4-C5 0°; C8-C9-C10-O11 -2°; C9-C10-O11-H23 179°	0.013
3	C1-C2-C4-C5 -179°; C8-C9-C10-O11 -124°; C9-C10-O11-H23 52°	0.034
4	C1-C2-C4-C5 180°; C8-C9-C10-O11 0°; C9-C10-O11-H23 180°	0.053
5	C1-C2-C4-C5 0°; C8-C9-C10-O11 125°; C9-C10-O11-H23 172°	0.058

CC(=O)N[C@@]12CCO[C@@H]1[C@H](C(C)C)CC2

conformer	shape	relative energy (eV)
1	C1-C2-N4-C5 -176°; C2-N4-C5-C6 -170°; C9-C10-C11-C12 -179°	0.000
2	C1-C2-N4-C5 179°; C2-N4-C5-C6 -169°; C9-C10-C11-C12 59°	0.070
3	C1-C2-N4-C5 -180°; C2-N4-C5-C6 67°; C9-C10-C11-C12 57°	0.089
4	C1-C2-N4-C5 -177°; C2-N4-C5-C6 65°; C9-C10-C11-C12 56°	0.090
5	C1-C2-N4-C5 179°; C2-N4-C5-C6 -53°; C9-C10-C11-C12 50°	0.116